Bond dissociation enthalpy by substituent, calculated (gas phase, 298.15 K, machine-learned potential, ±2 kJ/mol)

{"substituent": "phenyl", "molecule": "CSc1ccc(-c2ccccc2)nc1", "product": "CSc1c[c]c(-c2ccccc2)nc1 + [H]", "bond_dissociation_enthalpy_kj_per_mol": 465.5}
{"substituent": "aminomethyl", "molecule": "CSc1ccc(CN)nc1", "product": "CSc1c[c]c(CN)nc1 + [H]", "bond_dissociation_enthalpy_kj_per_mol": 470.6}
{"substituent": "amino", "molecule": "CSc1ccc(N)nc1", "product": "CSc1c[c]c(N)nc1 + [H]", "bond_dissociation_enthalpy_kj_per_mol": 470.8}
{"substituent": "H", "molecule": "3-methylthiopyridine, CSc1cccnc1", "product": "CSc1c[c]cnc1 + [H]", "bond_dissociation_enthalpy_kj_per_mol": 472.4}
{"substituent": "hydroxymethyl", "molecule": "CSc1ccc(CO)nc1", "product": "CSc1c[c]c(CO)nc1 + [H]", "bond_dissociation_enthalpy_kj_per_mol": 473.4}
{"substituent": "mercapto", "molecule": "CSc1ccc(S)nc1", "product": "CSc1c[c]c(S)nc1 + [H]", "bond_dissociation_enthalpy_kj_per_mol": 473.5}
{"substituent": "acetamido", "molecule": "CSc1ccc(NC(C)=O)nc1", "product": "CSc1c[c]c(NC(C)=O)nc1 + [H]", "bond_dissociation_enthalpy_kj_per_mol": 476.4}
{"substituent": "trifluoromethyl", "molecule": "CSc1ccc(C(F)(F)F)nc1", "product": "CSc1c[c]c(C(F)(F)F)nc1 + [H]", "bond_dissociation_enthalpy_kj_per_mol": 477.6}
{"substituent": "bromo", "molecule": "CSc1ccc(Br)nc1", "product": "CSc1c[c]c(Br)nc1 + [H]", "bond_dissociation_enthalpy_kj_per_mol": 477.7}
{"substituent": "chloro", "molecule": "CSc1ccc(Cl)nc1", "product": "CSc1c[c]c(Cl)nc1 + [H]", "bond_dissociation_enthalpy_kj_per_mol": 478.4}
{"substituent": "formyl", "molecule": "CSc1ccc(C=O)nc1", "product": "CSc1c[c]c(C=O)nc1 + [H]", "bond_dissociation_enthalpy_kj_per_mol": 480.3}
{"substituent": "carboxy", "molecule": "CSc1ccc(C(=O)O)nc1", "product": "CSc1c[c]c(C(=O)O)nc1 + [H]", "bond_dissociation_enthalpy_kj_per_mol": 483.4}

{"substituent": "phenyl", "molecule": "O=[N+]([O-])CNS(=O)(=O)Cc1ccccc1", "product": "O=[N+]([O-])[CH]NS(=O)(=O)Cc1ccccc1 + [H]", "bond_dissociation_enthalpy_kj_per_mol": 371.5}
{"substituent": "aminomethyl", "molecule": "NCCS(=O)(=O)NC[N+](=O)[O-]", "product": "NCCS(=O)(=O)N[CH][N+](=O)[O-] + [H]", "bond_dissociation_enthalpy_kj_per_mol": 377.6}
{"substituent": "tert-butyl", "molecule": "CC(C)(C)CS(=O)(=O)NC[N+](=O)[O-]", "product": "CC(C)(C)CS(=O)(=O)N[CH][N+](=O)[O-] + [H]", "bond_dissociation_enthalpy_kj_per_mol": 377.7}
{"substituent": "carbamoyl", "molecule": "NC(=O)CS(=O)(=O)NC[N+](=O)[O-]", "product": "NC(=O)CS(=O)(=O)N[CH][N+](=O)[O-] + [H]", "bond_dissociation_enthalpy_kj_per_mol": 379.5}
{"substituent": "ethynyl", "molecule": "C#CCS(=O)(=O)NC[N+](=O)[O-]", "product": "C#CCS(=O)(=O)N[CH][N+](=O)[O-] + [H]", "bond_dissociation_enthalpy_kj_per_mol": 380.1}
{"substituent": "methoxycarbonyl", "molecule": "COC(=O)CS(=O)(=O)NC[N+](=O)[O-]", "product": "COC(=O)CS(=O)(=O)N[CH][N+](=O)[O-] + [H]", "bond_dissociation_enthalpy_kj_per_mol": 380.8}
{"substituent": "fluoro", "molecule": "O=[N+]([O-])CNS(=O)(=O)CF", "product": "O=[N+]([O-])[CH]NS(=O)(=O)CF + [H]", "bond_dissociation_enthalpy_kj_per_mol": 383.5}
{"substituent": "carboxy", "molecule": "O=C(O)CS(=O)(=O)NC[N+](=O)[O-]", "product": "O=C(O)CS(=O)(=O)N[CH][N+](=O)[O-] + [H]", "bond_dissociation_enthalpy_kj_per_mol": 385.5}
{"substituent": "acetyl", "molecule": "CC(=O)CS(=O)(=O)NC[N+](=O)[O-]", "product": "CC(=O)CS(=O)(=O)N[CH][N+](=O)[O-] + [H]", "bond_dissociation_enthalpy_kj_per_mol": 388.3}
{"substituent": "formyl", "molecule": "O=CCS(=O)(=O)NC[N+](=O)[O-]", "product": "O=CCS(=O)(=O)N[CH][N+](=O)[O-] + [H]", "bond_dissociation_enthalpy_kj_per_mol": 389.3}
{"substituent": "methylsulfonyl", "molecule": "CS(=O)(=O)CS(=O)(=O)NC[N+](=O)[O-]", "product": "CS(=O)(=O)CS(=O)(=O)N[CH][N+](=O)[O-] + [H]", "bond_dissociation_enthalpy_kj_per_mol": 390.6}
{"substituent": "acetoxy", "molecule": "CC(=O)OCS(=O)(=O)NC[N+](=O)[O-]", "product": "CC(=O)OCS(=O)(=O)N[CH][N+](=O)[O-] + [H]", "bond_dissociation_enthalpy_kj_per_mol": 390.8}